Bond strengths, calculated (isolated molecules, 298.15 K, from a machine-learned potential, ±0.03 eV)

Nc1ccc(C=CC(=O)CC(F)F)cc1

bond,radicals formed,bond dissociation enthalpy (eV)
C-F,Nc1ccc(C=CC(=O)C[CH]F)cc1 + [F] (fluorine atom),5.254
C-C,Nc1cc[c]cc1 + [CH]=CC(=O)CC(F)F,5.188
C-H,Nc1[c]cc(C=CC(=O)CC(F)F)cc1 + [H] (hydrogen atom),4.921
C-H,Nc1c[c]c(C=CC(=O)CC(F)F)cc1 + [H] (hydrogen atom),4.867
C-H,Nc1ccc(C=[C]C(=O)CC(F)F)cc1 + [H] (hydrogen atom),4.772
C-N,[NH2] (amino radical) + O=C(C=Cc1cc[c]cc1)CC(F)F,4.591
C-H,Nc1ccc([C]=CC(=O)CC(F)F)cc1 + [H] (hydrogen atom),4.469
C-H,Nc1ccc(C=CC(=O)C[C](F)F)cc1 + [H] (hydrogen atom),4.467
C-C,[CH]=Cc1ccc(N)cc1 + O=[C]CC(F)F,4.324
C-H,Nc1ccc(C=CC(=O)[CH]C(F)F)cc1 + [H] (hydrogen atom),4.145
N-H,[NH]c1ccc(C=CC(=O)CC(F)F)cc1 + [H] (hydrogen atom),3.914
C-C,[CH2]C(=O)C=Cc1ccc(N)cc1 + F[CH]F,3.853
C-C,Nc1ccc(C=C[C]=O)cc1 + [CH2]C(F)F,3.652

O=[N+]([O-])CCCCCCc1ccccc1

bond,radicals formed,bond dissociation enthalpy (eV)
C-H,O=[N+]([O-])CCCCCCc1cc[c]cc1 + [H] (hydrogen atom),4.894
C-H,O=[N+]([O-])CCCCCCc1c[c]ccc1 + [H] (hydrogen atom),4.874
C-H,O=[N+]([O-])CCCCCCc1[c]cccc1 + [H] (hydrogen atom),4.869
C-C,[CH2]CCCCC[N+](=O)[O-] + [c]1ccccc1 (phenyl radical),4.473
C-H,O=[N+]([O-])C[CH]CCCCc1ccccc1 + [H] (hydrogen atom),4.272
C-H,O=[N+]([O-])CCCC[CH]Cc1ccccc1 + [H] (hydrogen atom),4.264
C-H,O=[N+]([O-])CCC[CH]CCc1ccccc1 + [H] (hydrogen atom),4.240
C-H,O=[N+]([O-])CC[CH]CCCc1ccccc1 + [H] (hydrogen atom),4.234
C-H,O=[N+]([O-])[CH]CCCCCc1ccccc1 + [H] (hydrogen atom),4.195
C-C,[CH2][N+](=O)[O-] + [CH2]CCCCc1ccccc1,3.964
C-C,[CH2]C[N+](=O)[O-] + [CH2]CCCc1ccccc1,3.951
C-C,[CH2]CC[N+](=O)[O-] + [CH2]CCc1ccccc1,3.907
C-C,[CH2]CCC[N+](=O)[O-] + [CH2]Cc1ccccc1,3.907
C-H,O=[N+]([O-])CCCCC[CH]c1ccccc1 + [H] (hydrogen atom),3.845
C-C,[CH2]CCCC[N+](=O)[O-] + [CH2]c1ccccc1 (benzyl radical),3.390
C-N,O=[N+][O-] + [CH2]CCCCCc1ccccc1,2.725

CSc1ccc(S(C)(=O)=O)cn1

bond,radicals formed,bond dissociation enthalpy (eV)
C-H,CSc1[c]cc(S(C)(=O)=O)cn1 + [H] (hydrogen atom),4.945
C-H,CSc1c[c]c(S(C)(=O)=O)cn1 + [H] (hydrogen atom),4.939
C-H,CSc1ccc(S(C)(=O)=O)[c]n1 + [H] (hydrogen atom),4.722
C-H,[CH2]S(=O)(=O)c1ccc(SC)nc1 + [H] (hydrogen atom),4.515
C-H,[CH2]Sc1ccc(S(C)(=O)=O)cn1 + [H] (hydrogen atom),4.126
C-S,C[S] + CS(=O)(=O)c1cc[c]nc1,3.723
C-S,CSc1cc[c]cn1 + C[S](=O)=O,3.626
C-S,[CH3] (methyl radical) + CS(=O)(=O)c1ccc([S])nc1,3.310
C-S,CSc1ccc([S](=O)=O)cn1 + [CH3] (methyl radical),3.123